# Conformers, calculated (gas phase, atoms numbered as in the SMILES, hydrogens last, ±0.1 kcal/mol)

## N#C[C@H]1SCC[C@@H]2c3ccccc3N[C@H]12

conformer,shape,energy above the lowest (kcal/mol)
1,C2 on C3 axial; C8 on C7 equatorial; N14 on C15 axial,0.00
2,differs in other angles,0.82
3,differs in other angles,1.36
4,differs in other angles,1.50

## C=C(S)/C=C/C(C)=O

conformer,shape,energy above the lowest (kcal/mol)
1,C1-C2-S3-H11 -1°; C1-C2-C4-C5 179°; C4-C5-C6-C7 179°,0.00
2,C1-C2-S3-H11 -140°; C1-C2-C4-C5 -172°; C4-C5-C6-C7 1°,0.12
3,C1-C2-S3-H11 139°; C1-C2-C4-C5 173°; C4-C5-C6-C7 -180°,0.13
4,C1-C2-S3-H11 1°; C1-C2-C4-C5 -180°; C4-C5-C6-C7 0°,0.17
5,C1-C2-S3-H11 -145°; C1-C2-C4-C5 41°; C4-C5-C6-C7 -2°,2.13

## C=C(S)/C=C\C(C)=O

conformer,shape,energy above the lowest (kcal/mol)
1,C1-C2-S3-H11 143°; C1-C2-C4-C5 -170°; C4-C5-C6-C7 -152°,0.00
2,C1-C2-S3-H11 -152°; C1-C2-C4-C5 60°; C4-C5-C6-C7 27°,0.02
3,C1-C2-S3-H11 -8°; C1-C2-C4-C5 -56°; C4-C5-C6-C7 -34°,0.63
4,C1-C2-S3-H11 131°; C1-C2-C4-C5 -92°; C4-C5-C6-C7 155°,0.68
5,C1-C2-S3-H11 7°; C1-C2-C4-C5 43°; C4-C5-C6-C7 145°,1.61

## c1ccc(OCO[SiH2]c2ccccc2)cc1

conformer,shape,energy above the lowest (kcal/mol)
1,C3-C4-O5-C6 -177°; C4-O5-C6-O7 69°; O5-C6-O7-Si8 51°; C6-O7-Si8-C9 -73°; O7-Si8-C9-C10 -62°,0.00
2,C3-C4-O5-C6 -168°; C4-O5-C6-O7 -76°; O5-C6-O7-Si8 -48°; C6-O7-Si8-C9 85°; O7-Si8-C9-C10 -89°,0.45

## FC(F)/C=C\C=N/c1ccc(C(F)(F)F)cc1

conformer,shape,energy above the lowest (kcal/mol)
1,F1-C2-C4-C5 -120°; C4-C5-C6-N7 175°; C6-N7-C8-C9 -70°; C10-C11-C12-F13 -12°,0.00
2,F1-C2-C4-C5 -121°; C4-C5-C6-N7 -174°; C6-N7-C8-C9 -118°; C10-C11-C12-F13 -54°,0.01
3,F1-C2-C4-C5 -120°; C4-C5-C6-N7 -179°; C6-N7-C8-C9 -98°; C10-C11-C12-F13 24°,0.07
4,F1-C2-C4-C5 -125°; C4-C5-C6-N7 -58°; C6-N7-C8-C9 -55°; C10-C11-C12-F13 150°,2.56

## O[C@H](c1ncco1)[C@H]1NCCC[C@H]1Sc1cnc2cnncc2n1

conformer,shape,energy above the lowest (kcal/mol)
1,H25-O1-C2-C3 43°; O1-C2-C3-N4 159°; O1-C2-C8-N9 -167°; C12-C13-S14-C15 -90°; C13-S14-C15-C16 -176°; C2 on C8 equatorial; S14 on C13 axial,0.00
2,H25-O1-C2-C3 -16°; O1-C2-C3-N4 14°; O1-C2-C8-N9 -81°; C12-C13-S14-C15 -159°; C13-S14-C15-C16 -178°; C2 on C8 axial; S14 on C13 equatorial; hydrogen bond O1-H···N4 2.12 Å,0.23
3,H25-O1-C2-C3 -60°; O1-C2-C3-N4 106°; O1-C2-C8-N9 180°; C12-C13-S14-C15 -83°; C13-S14-C15-C16 -177°; C2 on C8 equatorial; S14 on C13 axial,1.11
4,H25-O1-C2-C3 48°; O1-C2-C3-N4 -132°; O1-C2-C8-N9 -52°; C12-C13-S14-C15 -144°; C13-S14-C15-C16 75°; C2 on C8 equatorial; S14 on C13 axial; hydrogen bond O1-H···N24 1.97 Å,1.43
5,H25-O1-C2-C3 60°; O1-C2-C3-N4 -63°; O1-C2-C8-N9 -60°; C12-C13-S14-C15 -79°; C13-S14-C15-C16 -53°; C2 on C8 equatorial; S14 on C13 axial,4.71